Computed conformers of C(=N/c1ccc2c(c1)CCCC2)/[C@@H]1CC[C@@H]2CNCC[C@@H]21 (gas phase, atoms numbered as in the SMILES, hydrogens last, from a machine-learned potential, ±0.1 kcal/mol)

conformer: shape | ΔE (kcal/mol)
1: C1-N2-C3-C4 73°; N2-C1-C13-C14 -176°; C15 on C16 axial; C13 on C21 equatorial | 0.00
2: C1-N2-C3-C4 -83°; N2-C1-C13-C14 -139°; C15 on C16 axial; C13 on C21 equatorial | 0.47
3: C1-N2-C3-C4 -110°; N2-C1-C13-C14 -176°; C15 on C16 axial; C13 on C21 equatorial | 0.99
4: C1-N2-C3-C4 -105°; N2-C1-C13-C14 -139°; C15 on C16 equatorial; C13 on C21 axial | 2.81
5: C1-N2-C3-C4 103°; N2-C1-C13-C14 3°; C15 on C16 axial; C13 on C21 equatorial | 3.36